Computed reaction energies (gas phase, 298.15 K, from a machine-learned potential, ±3 kJ/mol)

| reaction | type | reaction enthalpy (kJ/mol) |
| --- | --- | --- |
| N#Cc1ccc(CO)nn1 + C (methane) ⇌ C#N (hydrogen cyanide) + Cc1ccc(CO)nn1 | exchange of groups with methane | 7 |
| N#Cc1ccc(CO)nn1 + O[N+](=O)[O-] (nitric acid) ⇌ N#Cc1nnc(CO)cc1[N+](=O)[O-] + O (water) | nitration of the aromatic ring with nitric acid | -81 |
| N#Cc1ccc(CO)nn1 ⇌ N#Cc1ccc(C=O)nn1 + [H][H] (hydrogen) | loss of hydrogen from the alcohol | 78 |
| N#Cc1ccc(CO)nn1 + ClCl (chlorine) ⇌ N#Cc1cc(Cl)c(CO)nn1 + Cl (hydrogen chloride) | chlorination of the aromatic ring | -116 |